**Bond lengths and angles of OCC/C=C/COO (calculated, isolated molecules, atoms numbered as in the SMILES, hydrogens last)**

| bond | length (Å) |
| --- | --- |
| O1-C2 | 1.427 |
| C2-C3 | 1.521 |
| C3-C4 | 1.493 |
| C4=C5 | 1.332 |
| C5-C6 | 1.491 |
| C6-O7 | 1.430 |
| O7-O8 | 1.446 |

| angle | value (degrees) |
| --- | --- |
| O1-C2-C3 | 107.9 |
| C2-C3-C4 | 109.2 |
| C3-C4-C5 | 124.0 |
| C4-C5-C6 | 122.2 |
| C5-C6-O7 | 109.1 |
| C6-O7-O8 | 107.2 |